# Enthalpies of isomers, computed (gas phase, 298.15 K)

## C17H29N3O2 (±0.014 eV)

{"isomer": "O=C[C@H]1CCC[C@@H]2CNCC[C@@]21NC(=O)NC1CCCCC1", "enthalpy_above_the_lowest_of_these_ev": 0.000}
{"isomer": "O=C[C@H]1CCC[C@H]2CNCC[C@@]21NC(=O)NC1CCCCC1", "enthalpy_above_the_lowest_of_these_ev": 0.203}
{"isomer": "O=C[C@H]1CCC[C@@H]2CNCC[C@]21NC(=O)NC1CCCCC1", "enthalpy_above_the_lowest_of_these_ev": 0.272}
{"isomer": "O=C[C@H]1CCC[C@H]2CNCC[C@]21NC(=O)NC1CCCCC1", "enthalpy_above_the_lowest_of_these_ev": 0.288}

## C13H22S (±0.01 eV)

{"isomer": "C1CC[C@]23CCCS[C@H]2CCC[C@H]3C1", "enthalpy_above_the_lowest_of_these_ev": 0.000}
{"isomer": "C1CC[C@]23CCCS[C@@H]2CCC[C@@H]3C1", "enthalpy_above_the_lowest_of_these_ev": 0.016}
{"isomer": "C1CC[C@]23CCCS[C@H]2CCC[C@@H]3C1", "enthalpy_above_the_lowest_of_these_ev": 0.234}
{"isomer": "C1CC[C@]23CCCS[C@@H]2CCC[C@H]3C1", "enthalpy_above_the_lowest_of_these_ev": 0.477}

## C7H8BrN3O2S2 (±0.011 eV)

{"isomer": "O=CO/N=C/CSc1nc(SCBr)c[nH]1", "enthalpy_above_the_lowest_of_these_ev": 0.000}
{"isomer": "O=CO/N=C\\CSc1nc(SCBr)c[nH]1", "enthalpy_above_the_lowest_of_these_ev": 0.053}

## C6H9BrN2O (±0.02 eV)

{"isomer": "N#CCCC[C@H](Br)C(N)=O", "enthalpy_above_the_lowest_of_these_ev": 0.000}
{"isomer": "CC(=O)NCC[C@H](Br)C#N", "enthalpy_above_the_lowest_of_these_ev": 0.324}
{"isomer": "CC(=O)CC[C@](N)(Br)C#N", "enthalpy_above_the_lowest_of_these_ev": 0.718}
{"isomer": "CO/C(CBr)=N/CCC#N", "enthalpy_above_the_lowest_of_these_ev": 1.329}

## C15H22N4O3Si (±0.014 eV)

{"isomer": "C[Si](C)(C)O/N=C/c1cc(/N=N/C2CCCC2)ccc1[N+](=O)[O-]", "enthalpy_above_the_lowest_of_these_ev": 0.000}
{"isomer": "C[Si](C)(C)O/N=C\\c1cc(/N=N/C2CCCC2)ccc1[N+](=O)[O-]", "enthalpy_above_the_lowest_of_these_ev": 0.014}

## C11H13NO (±0.01 eV)

{"isomer": "CN(C)/C=C/c1cccc(C=O)c1", "enthalpy_above_the_lowest_of_these_ev": 0.000}
{"isomer": "CN(C)/C=C\\c1cccc(C=O)c1", "enthalpy_above_the_lowest_of_these_ev": 0.191}

## C17H30N2O2S3 (±0.015 eV)

{"isomer": "CS[C@]1(S(=O)(=O)N[C@H]2SCC[C@H]3CCC[C@H]32)CC[C@H]2NCCC[C@@H]21", "enthalpy_above_the_lowest_of_these_ev": 0.000}
{"isomer": "CS[C@]1(S(=O)(=O)N[C@H]2SCC[C@@H]3CCC[C@H]32)CC[C@H]2NCCC[C@@H]21", "enthalpy_above_the_lowest_of_these_ev": 0.019}
{"isomer": "CS[C@]1(S(=O)(=O)N[C@H]2SCC[C@H]3CCC[C@@H]32)CC[C@@H]2NCCC[C@H]21", "enthalpy_above_the_lowest_of_these_ev": 0.055}
{"isomer": "CS[C@]1(S(=O)(=O)N[C@H]2SCC[C@H]3CCC[C@@H]32)CC[C@H]2NCCC[C@H]21", "enthalpy_above_the_lowest_of_these_ev": 0.089}

## C15H22F2N2O3S (±0.04 eV)

{"isomer": "NS(=O)(=O)CN(c1ccc(CCO)cc1F)[C@@H]1CC[C@H](F)CC1", "enthalpy_above_the_lowest_of_these_ev": 0.000}
{"isomer": "CNC[C@](C)(Oc1cnco1)[C@H]1[C@@H]2CCCO[C@@H]2S[C@@H]1C(F)F", "enthalpy_above_the_lowest_of_these_ev": 0.885}